Enthalpies of homolysis, calculated (gas phase, 298.15 K, ±1.8 kJ/mol)

CS(=O)C=CS

bond: radicals formed; enthalpy of homolysis (kJ/mol)
C-S: methyl radical ([CH3]) + O=[S]C=CS; 206
C-S: C[S]=O + [CH]=CS; 272
S-H: CS(=O)C=C[S] + hydrogen atom ([H]); 344
C-S: [CH]=CS(C)=O + sulfanyl radical ([SH]); 362
C-H: [CH2]S(=O)C=CS + hydrogen atom ([H]); 428
C-H: CS(=O)C=[C]S + hydrogen atom ([H]); 430
C-H: CS(=O)[C]=CS + hydrogen atom ([H]); 454

CSC=CB(O)O

C-S: methyl radical ([CH3]) + OB(O)C=C[S]; 281
C-S: C[S] + [CH]=CB(O)O; 355
C-H: [CH2]SC=CB(O)O + hydrogen atom ([H]); 394
C-H: CS[C]=CB(O)O + hydrogen atom ([H]); 424
C-H: CSC=[C]B(O)O + hydrogen atom ([H]); 435
O-H: CSC=CB([O])O + hydrogen atom ([H]); 483
C-B: [CH]=CSC + O[B]O; 495
B-O: CSC=C[B]O + hydroxyl radical ([OH]); 618

CSC=CCC(C)=O

C-C: [CH2]C=CSC + acetyl radical (C[C]=O); 277
C-S: methyl radical ([CH3]) + CC(=O)CC=C[S]; 280
C-H: CSC=C[CH]C(C)=O + hydrogen atom ([H]); 326
C-C: CSC=CC[C]=O + methyl radical ([CH3]); 356
C-S: C[S] + [CH]=CCC(C)=O; 360
C-H: [CH2]SC=CCC(C)=O + hydrogen atom ([H]); 394
C-H: [CH2]C(=O)CC=CSC + hydrogen atom ([H]); 402
C-C: [CH]=CSC + [CH2]C(C)=O; 402
C-H: CS[C]=CCC(C)=O + hydrogen atom ([H]); 434
C-H: CSC=[C]CC(C)=O + hydrogen atom ([H]); 455

CSC=CCCO

C-S: methyl radical ([CH3]) + OCCC=C[S]; 280
C-C: [CH2]C=CSC + [CH2]O; 292
C-H: CSC=C[CH]CO + hydrogen atom ([H]); 354
C-S: C[S] + [CH]=CCCO; 357
C-H: [CH2]SC=CCCO + hydrogen atom ([H]); 393
C-H: CSC=CC[CH]O + hydrogen atom ([H]); 396
C-O: [CH2]CC=CSC + hydroxyl radical ([OH]); 399
C-C: [CH]=CSC + [CH2]CO; 429
C-H: CS[C]=CCCO + hydrogen atom ([H]); 432
O-H: CSC=CCC[O] + hydrogen atom ([H]); 443
C-H: CSC=[C]CCO + hydrogen atom ([H]); 452